Bond strengths of COC(N)C(=O)OCC(C)C (calculated, isolated molecules, 298.15 K, ±0.5 kcal/mol)

{"bond": "N-H", "radicals_formed": "COC([NH])C(=O)OCC(C)C + [H]", "bond_dissociation_enthalpy_kcal_per_mol": 103.6}
{"bond": "C-H", "radicals_formed": "[CH2]C(C)COC(=O)C(N)OC + [H]", "bond_dissociation_enthalpy_kcal_per_mol": 102.5}
{"bond": "C-O", "radicals_formed": "COC(N)[C]=O + CC(C)C[O]", "bond_dissociation_enthalpy_kcal_per_mol": 99.4}
{"bond": "C-H", "radicals_formed": "COC(N)C(=O)O[CH]C(C)C + [H]", "bond_dissociation_enthalpy_kcal_per_mol": 98.8}
{"bond": "C-H", "radicals_formed": "COC(N)C(=O)OC[C](C)C + [H]", "bond_dissociation_enthalpy_kcal_per_mol": 97.2}
{"bond": "C-H", "radicals_formed": "[CH2]OC(N)C(=O)OCC(C)C + [H]", "bond_dissociation_enthalpy_kcal_per_mol": 96.6}
{"bond": "C-O", "radicals_formed": "COC(N)C([O])=O + [CH2]C(C)C", "bond_dissociation_enthalpy_kcal_per_mol": 91.5}
{"bond": "C-C", "radicals_formed": "C[CH]COC(=O)C(N)OC + [CH3]", "bond_dissociation_enthalpy_kcal_per_mol": 89.2}
{"bond": "C-C", "radicals_formed": "[CH2]OC(=O)C(N)OC + C[CH]C", "bond_dissociation_enthalpy_kcal_per_mol": 89.2}
{"bond": "C-C", "radicals_formed": "CO[CH]N + CC(C)CO[C]=O", "bond_dissociation_enthalpy_kcal_per_mol": 86.1}
{"bond": "C-O", "radicals_formed": "[CH3] + CC(C)COC(=O)C(N)[O]", "bond_dissociation_enthalpy_kcal_per_mol": 85.1}
{"bond": "C-H", "radicals_formed": "CO[C](N)C(=O)OCC(C)C + [H]", "bond_dissociation_enthalpy_kcal_per_mol": 82.6}
{"bond": "C-N", "radicals_formed": "CO[CH]C(=O)OCC(C)C + [NH2]", "bond_dissociation_enthalpy_kcal_per_mol": 79.7}
{"bond": "C-O", "radicals_formed": "C[O] + CC(C)COC(=O)[CH]N", "bond_dissociation_enthalpy_kcal_per_mol": 69.5}